**Bond lengths and angles of c1ccc(-c2c[nH]c3cc(C4CC4)ccc23)cc1 (computed, isolated molecules, atoms numbered as in the SMILES, hydrogens last)**

{"bond": "C1:C2", "length_angstrom": 1.391}
{"bond": "C2:C3", "length_angstrom": 1.390}
{"bond": "C3:C4", "length_angstrom": 1.399}
{"bond": "C4-C5", "length_angstrom": 1.466}
{"bond": "C5:C6", "length_angstrom": 1.371}
{"bond": "C6:N7", "length_angstrom": 1.376}
{"bond": "N7:C8", "length_angstrom": 1.373}
{"bond": "C8:C9", "length_angstrom": 1.395}
{"bond": "C9:C10", "length_angstrom": 1.386}
{"bond": "C10-C11", "length_angstrom": 1.484}
{"bond": "C11-C12", "length_angstrom": 1.508}
{"bond": "C12-C13", "length_angstrom": 1.498}
{"bond": "C10:C14", "length_angstrom": 1.413}
{"bond": "C14:C15", "length_angstrom": 1.381}
{"bond": "C15:C16", "length_angstrom": 1.403}
{"bond": "C4:C17", "length_angstrom": 1.399}
{"bond": "C17:C18", "length_angstrom": 1.389}
{"bond": "C18:C1", "length_angstrom": 1.391}
{"bond": "C16:C5", "length_angstrom": 1.441}
{"bond": "C16:C8", "length_angstrom": 1.409}
{"bond": "C13-C11", "length_angstrom": 1.508}
{"bond": "C1-H19", "length_angstrom": 1.081}
{"bond": "C2-H20", "length_angstrom": 1.081}
{"bond": "C3-H21", "length_angstrom": 1.082}
{"bond": "C6-H22", "length_angstrom": 1.076}
{"bond": "N7-H23", "length_angstrom": 1.002}
{"bond": "C9-H24", "length_angstrom": 1.083}
{"bond": "C11-H25", "length_angstrom": 1.082}
{"bond": "C12-H26", "length_angstrom": 1.080}
{"bond": "C12-H27", "length_angstrom": 1.079}
{"bond": "C13-H28", "length_angstrom": 1.080}
{"bond": "C13-H29", "length_angstrom": 1.079}
{"bond": "C14-H30", "length_angstrom": 1.082}
{"bond": "C15-H31", "length_angstrom": 1.081}
{"bond": "C17-H32", "length_angstrom": 1.082}
{"bond": "C18-H33", "length_angstrom": 1.081}

{"angle": "C2-C1-C18", "value_degrees": 119.5}
{"angle": "C1-C2-C3", "value_degrees": 120.3}
{"angle": "C2-C3-C4", "value_degrees": 120.8}
{"angle": "C3-C4-C5", "value_degrees": 120.8}
{"angle": "C3-C4-C17", "value_degrees": 118.4}
{"angle": "C5-C4-C17", "value_degrees": 120.8}
{"angle": "C4-C5-C6", "value_degrees": 126.0}
{"angle": "C4-C5-C16", "value_degrees": 127.8}
{"angle": "C6-C5-C16", "value_degrees": 106.2}
{"angle": "C5-C6-N7", "value_degrees": 109.9}
{"angle": "C6-N7-C8", "value_degrees": 109.2}
{"angle": "N7-C8-C9", "value_degrees": 129.8}
{"angle": "N7-C8-C16", "value_degrees": 107.5}
{"angle": "C9-C8-C16", "value_degrees": 122.7}